**Geometry (computed, gas phase, Å, at the energy minimum)**

20
C6H9NO3S
H 1.3046 2.1196 0.9495
O -1.0166 3.3245 0.2659
H -0.2080 -0.1096 -1.5953
O 0.9812 0.1314 0.8572
C 0.3097 -2.1925 -2.0658
C 0.3259 -0.9609 -1.2012
N 1.5681 -4.2122 -0.9749
H 1.3729 -1.7970 0.4410
C 0.7172 1.4130 0.3669
C 0.8968 -0.9335 -0.0006
H -2.3359 1.9575 2.4316
S -0.9986 1.9204 0.5522
C 1.0088 -3.3299 -1.4695
H -1.1493 0.6214 2.5052
H -0.6344 2.3096 2.8454
H 0.7690 -1.9847 -3.0331
C -1.2993 1.6710 2.2708
O -1.8379 1.0205 -0.1835
H -0.7195 -2.4941 -2.2663
H 0.9454 1.5254 -0.6953

Structure: CS(=O)(=O)CO/C=C/CC#N